Computed enthalpies of isomers of C12H17NO (gas phase, 298.15 K, from a machine-learned potential, ±0.2 kcal/mol)

isomer	enthalpy above the lowest of these (kcal/mol)
CN(C)[C@H]1C[C@@H](c2ccccc2)CO1	0.2
CN(C)[C@H]1C[C@H](c2ccccc2)CO1	0.0